Computed electron affinities of radicals (isolated molecules, 298.15 K, ±2 kJ/mol)

radical: anion; electron affinity (kJ/mol)
[CH2]C(=O)CC(O)C=CC=O: [CH2-]C(=O)CC(O)C=CC=O; 266.6
CC(=O)[CH]C(O)C=CC=O: CC(=O)[CH-]C(O)C=CC=O; 267.3
CC(=O)CC([O])C=CC=O: CC(=O)CC([O-])C=CC=O; 289.5
[CH2]C(=O)CC(O)C=CCO: [CH2-]C(=O)CC(O)C=CCO; 241.7
CC(=O)[CH]C(O)C=CCO: CC(=O)[CH-]C(O)C=CCO; 250.9
CC(=O)CC([O])C=CCO: CC(=O)CC([O-])C=CCO; 303.8
CC(=O)CC(O)C=CC[O]: CC(=O)CC(O)C=CC[O-]; 213.1
[CH2]C(=O)CC(O)C=CF: [CH2-]C(=O)CC(O)C=CF; 241.2
CC(=O)[CH]C(O)C=CF: CC(=O)[CH-]C(O)C=CF; 235.2
CC(=O)CC([O])C=CF: CC(=O)CC([O-])C=CF; 271.3
[CH2]C(=O)CC(O)C=Cc1ccc([N+](=O)[O-])cc1: [CH2-]C(=O)CC(O)C=Cc1ccc([N+](=O)[O-])cc1; 258.9
CC(=O)[CH]C(O)C=Cc1ccc([N+](=O)[O-])cc1: CC(=O)[CH-]C(O)C=Cc1ccc([N+](=O)[O-])cc1; 258.8
CC(=O)CC([O])C=Cc1ccc([N+](=O)[O-])cc1: CC(=O)CC([O-])C=Cc1ccc([N+](=O)[O-])cc1; 294.8
[CH2]C(=O)NC(O)C=CC=O: [CH2-]C(=O)NC(O)C=CC=O; 223.0
CC(=O)[N]C(O)C=CC=O: CC(=O)[N-]C(O)C=CC=O; 341.4
CC(=O)NC([O])C=CC=O: CC(=O)NC([O-])C=CC=O; 309.5
[CH2]C(=O)NC(O)C=CCc1ccccc1: [CH2-]C(=O)NC(O)C=CCc1ccccc1; 196.1
CC(=O)[N]C(O)C=CCc1ccccc1: CC(=O)[N-]C(O)C=CCc1ccccc1; 306.7
CC(=O)NC([O])C=CCc1ccccc1: CC(=O)NC([O-])C=CCc1ccccc1; 276.8